**Computed enthalpies of isomers (gas phase, 298.15 K)**

C7H9N5O3 (±1 kJ/mol):

isomer	ΔH relative to the lowest isomer listed (kJ/mol)
CO[C@H](C=O)[C@@H](NO)c1nnc(C#N)[nH]1	5.4
CO[C@H](C=O)[C@H](NO)c1nnc(C#N)[nH]1	0.0

C6H13N3 (±0.8 kJ/mol):

isomer	ΔH relative to the lowest isomer listed (kJ/mol)
C1C[C@H]2CNCN[C@@H]2N1	8.3
C1C[C@H]2CNCN[C@H]2N1	0.0

C11H11N3O5 (±1.2 kJ/mol):

isomer	ΔH relative to the lowest isomer listed (kJ/mol)
COC(=O)/C(=N\O)[C@H]1Cc2ncncc2[C@H]1C(=O)O	13.8
COC(=O)/C(=N/O)[C@H]1Cc2ncncc2[C@H]1C(=O)O	5.4
COC(=O)/C(=N\O)[C@H]1Cc2ncncc2[C@@H]1C(=O)O	2.8
COC(=O)/C(=N/O)[C@H]1Cc2ncncc2[C@@H]1C(=O)O	0.0

C17H32BrNO3 (±1.3 kJ/mol):

isomer	ΔH relative to the lowest isomer listed (kJ/mol)
CCOC(=O)[C@]1([C@@H](N)C(C)(C)C)[C@H](C)C[C@@H](Br)[C@@H](C)[C@H]1CO	33.7
CCOC(=O)[C@]1([C@H](N)C(C)(C)C)[C@@H](CO)[C@@H](C)[C@@H](Br)C[C@H]1C	14.2
CCOC(=O)[C@]1([C@H](N)C(C)(C)C)[C@H](C)C[C@H](Br)[C@@H](C)[C@H]1CO	12.0
CCOC(=O)[C@]1([C@H](N)C(C)(C)C)[C@@H](CO)[C@@H](C)[C@H](Br)C[C@H]1C	0.0

C12H17NO (±1 kJ/mol):

isomer	ΔH relative to the lowest isomer listed (kJ/mol)
CCCN(C)/C=C\Oc1ccccc1	2.5
CCCN(C)/C=C/Oc1ccccc1	0.0

C7H14N8OS (±1.1 kJ/mol):

isomer	ΔH relative to the lowest isomer listed (kJ/mol)
NN[C@H]1SNC[C@]1(NN)Oc1ncncc1N	8.4
NN[C@H]1SNC[C@@]1(NN)Oc1ncncc1N	0.0

C4H5N3O5 (±2 kJ/mol):

isomer	ΔH relative to the lowest isomer listed (kJ/mol)
O=C1C[C@H]([N+](=O)[O-])CN1[N+](=O)[O-]	196.8
NC(=O)CC(=O)O/N=C/[N+](=O)[O-]	21.3
NC(=O)/C=N/OC(=O)C[N+](=O)[O-]	0.0

C9H18O3SSi (±3 kJ/mol):

isomer	ΔH relative to the lowest isomer listed (kJ/mol)
C=C[C@H](O/C=C/S(C)(=O)=O)[Si](C)(C)C	73.5
C=C[C@H](O/C=C\[Si](C)(C)C)S(C)(=O)=O	61.9
C=C(CO/C=C/[Si](C)(C)C)S(C)(=O)=O	60.4
C=C[C@H](OC(=O)C[S@@](C)=O)[Si](C)(C)C	0.0